# Tautomeric equilibria (calculated, isolated molecules, 298.15 K, machine-learned potential, ±0.5 kcal/mol)

| tautomer A | tautomer B | ΔH (A to B) (kcal/mol) | ΔG (A to B) (kcal/mol) |
| --- | --- | --- | --- |
| CC(=O)Oc1ccnc(S)n1 | C=C(O)Oc1ccnc(S)n1 | 19.9 | 20.8 |
| CC(=O)Oc1ccnc(S)n1 | C=C(O)Oc1cc[nH]c(=S)n1 | 24.1 | 25.2 |
| CC(=O)Oc1ccnc(S)n1 | CC(=O)Oc1cc[nH]c(=S)n1 | 6.0 | 6.1 |
| CC(=O)Oc1ccnc(S)n1 | C=C(O)Oc1ccnc(=S)[nH]1 | 34.2 | 34.7 |